Calculated bond lengths and angles (isolated molecules, atoms numbered as in the SMILES, hydrogens last)

O=[N+]([O-])/C=C\CCCl:

bond,length (Å)
O1=N2,1.223
N2-O3,1.226
N2-C4,1.453
C4=C5,1.331
C5-C6,1.497
C6-C7,1.519
C7-Cl8,1.790
C4-H9,1.077
C5-H10,1.082
C6-H11,1.088
C6-H12,1.089
C7-H13,1.085
C7-H14,1.085

angle,value (degrees)
O1-N2-O3,124.9
O1-N2-C4,115.9
O3-N2-C4,119.2
N2-C4-C5,124.0
C4-C5-C6,128.9
C5-C6-C7,112.2
C6-C7-Cl8,111.1

OCc1coc(Cc2ccccc2)n1:

bond,length (Å)
O1-C2,1.417
C2-C3,1.487
C3:C4,1.348
C4:O5,1.369
O5:C6,1.353
C6-C7,1.486
C7-C8,1.512
C8:C9,1.395
C9:C10,1.389
C10:C11,1.392
C11:C12,1.389
C12:C13,1.392
C6:N14,1.292
N14:C3,1.396
C13:C8,1.391
O1-H15,0.961
C2-H16,1.087
C2-H17,1.094
C4-H18,1.073
C7-H19,1.089
C7-H20,1.088
C9-H21,1.083
C10-H22,1.081
C11-H23,1.081
C12-H24,1.081
C13-H25,1.082

angle,value (degrees)
O1-C2-C3,111.5
C2-C3-C4,131.5
C2-C3-N14,119.9
C4-C3-N14,108.6
C3-C4-O5,108.2
C4-O5-C6,104.4
O5-C6-C7,117.6
O5-C6-N14,114.1
C7-C6-N14,128.3
C6-C7-C8,111.6
C7-C8-C9,119.8
C7-C8-C13,121.0
C9-C8-C13,119.2
C8-C9-C10,120.4

C#Cc1nnnc(O)c1NC:

bond,length (Å)
C1#C2,1.206
C2-C3,1.430
C3:N4,1.362
N4:N5,1.293
N5:N6,1.347
N6:C7,1.302
C7-O8,1.347
C7:C9,1.413
C9-N10,1.354
N10-C11,1.451
C9:C3,1.393
C1-H12,1.062
O8-H13,0.965
N10-H14,1.004
C11-H15,1.086
C11-H16,1.086
C11-H17,1.089

angle,value (degrees)
C1-C2-C3,176.6
C2-C3-N4,114.1
C2-C3-C9,124.4
N4-C3-C9,121.6
C3-N4-N5,121.8
N4-N5-N6,120.1
N5-N6-C7,119.7
N6-C7-O8,118.6
N6-C7-C9,124.7
O8-C7-C9,116.8
C7-C9-N10,118.5
C7-C9-C3,112.1
N10-C9-C3,129.4
C9-N10-C11,125.7

C=C[C@@H](S/C=C/Oc1ccccc1)C(C)(C)C:

bond,length (Å)
C1=C2,1.334
C2-C3,1.492
C3-S4,1.845
S4-C5,1.749
C5=C6,1.333
C6-O7,1.363
O7-C8,1.376
C8:C9,1.390
C9:C10,1.388
C10:C11,1.393
C11:C12,1.389
C12:C13,1.393
C3-C14,1.546
C14-C15,1.528
C14-C16,1.528
C14-C17,1.529
C13:C8,1.390
C1-H18,1.082
C1-H19,1.081
C2-H20,1.084
C3-H21,1.093
C5-H22,1.083
C6-H23,1.084
C9-H24,1.080
C10-H25,1.081
C11-H26,1.080
C12-H27,1.081
C13-H28,1.081
C15-H29,1.091
C15-H30,1.088
C15-H31,1.091
C16-H32,1.090
C16-H33,1.090
C16-H34,1.091
C17-H35,1.089
C17-H36,1.091
C17-H37,1.091

angle,value (degrees)
C1-C2-C3,123.8
C2-C3-S4,108.1
C2-C3-C14,114.6
S4-C3-C14,110.4
C3-S4-C5,99.2
S4-C5-C6,119.8
C5-C6-O7,121.3
C6-O7-C8,116.4
O7-C8-C9,116.7
O7-C8-C13,122.3
C9-C8-C13,121.0
C8-C9-C10,119.3
C9-C10-C11,120.5
C10-C11-C12,119.6

CC(=O)c1ncccc1C(C)C:

bond,length (Å)
C1-C2,1.504
C2=O3,1.215
C2-C4,1.506
C4:N5,1.342
N5:C6,1.328
C6:C7,1.388
C7:C8,1.385
C8:C9,1.396
C9-C10,1.514
C10-C11,1.527
C10-C12,1.529
C9:C4,1.407
C1-H13,1.088
C1-H14,1.085
C1-H15,1.089
C6-H16,1.082
C7-H17,1.080
C8-H18,1.080
C10-H19,1.087
C11-H20,1.089
C11-H21,1.090
C11-H22,1.090
C12-H23,1.092
C12-H24,1.087
C12-H25,1.090

angle,value (degrees)
C1-C2-O3,121.6
C1-C2-C4,117.0
O3-C2-C4,121.4
C2-C4-N5,113.1
C2-C4-C9,123.3
N5-C4-C9,123.6
C4-N5-C6,118.7
N5-C6-C7,122.6
C6-C7-C8,118.4
C7-C8-C9,120.7
C8-C9-C10,120.1
C8-C9-C4,116.0
C10-C9-C4,124.0
C9-C10-C11,112.5